# Conformers, computed (gas phase, atoms numbered as in the SMILES, hydrogens last, machine-learned potential, ±0.4 kJ/mol)

## C1CN[C@@H]2COCN[C@H]2C1

conformer: shape | relative energy (kJ/mol)
1: C5 on C4 equatorial; N8 on C9 equatorial; N3 on C4 equatorial; C10 on C9 equatorial | 0.0
2: differs in other angles | 12.4
3: differs in other angles | 16.1
4: differs in other angles | 27.0

## C1CN[C@@H]2COCNC[C@@H]2C1

1: C5 on C4 equatorial; C9 on C10 axial | 0.0
2: C5 on C4 equatorial; C9 on C10 axial | 3.2
3: C5 on C4 equatorial; C9 on C10 axial | 16.3
4: C5 on C4 axial; C9 on C10 equatorial | 18.1
5: differs in other angles | 28.4

## C1CN[C@@H]2COCNC[C@H]2C1

1: C5 on C4 equatorial; C9 on C10 equatorial | 0.0
2: C5 on C4 equatorial; C9 on C10 equatorial | 10.4
3: differs in other angles | 18.5
4: C5 on C4 equatorial; C9 on C10 equatorial | 19.6
5: differs in other angles | 29.8